# Binding of pairs of molecules, calculated (isolated molecules, best geometry found, against the relaxed molecules far apart, ±0.4 kJ/mol)

pair: energy gained on contact (kJ/mol), closest contact
C[C@@H]1C=CC1 with NC=O (formamide): 18.6, C···H 2.48 Å
FCCOCBr with COC (dimethyl ether): 16.9, H···O 2.28 Å
O=CCCO with C (methane): 6.6, H···H 2.68 Å
CCCSC with Nc1ccccc1 (aniline): 22.3, H···H 2.59 Å

19
C[C@@H]1C=CC1 and NC=O, energy gained on contact 18.6 kJ/mol
C 1.345 -0.716 -1.174
C 0.254 0.203 -1.686
C 0.021 1.507 -0.944
C -1.244 1.205 -0.610
C -1.213 -0.157 -1.269
H 1.323 -1.669 -1.703
H 1.206 -0.925 -0.113
H 2.331 -0.274 -1.316
H 0.351 0.349 -2.764
H 0.651 2.370 -0.772
H -2.019 1.738 -0.076
H -1.275 -1.000 -0.580
H -1.911 -0.299 -2.094
N 0.150 0.285 2.401
C -0.088 -1.026 2.627
O -0.533 -1.799 1.805
H -0.042 0.679 1.492
H 0.527 0.865 3.125
H 0.166 -1.336 3.651

21
FCCOCBr and COC, energy gained on contact 16.9 kJ/mol
F -2.676 2.067 -0.470
C -2.208 1.856 -1.754
C -0.715 1.724 -1.746
O -0.378 0.488 -1.140
C 0.962 0.216 -1.127
Br 1.965 1.358 0.152
H -2.504 2.708 -2.365
H -2.673 0.947 -2.135
H -0.265 2.548 -1.188
H -0.343 1.748 -2.777
H 1.109 -0.790 -0.756
H 1.448 0.410 -2.082
C -0.375 -1.294 1.723
O 0.708 -1.990 1.140
C 1.769 -2.133 2.057
H -1.141 -1.184 0.962
H -0.778 -1.850 2.575
H -0.064 -0.301 2.059
H 2.564 -2.677 1.555
H 1.450 -2.695 2.940
H 2.145 -1.156 2.376

16
O=CCCO and C, energy gained on contact 6.6 kJ/mol
O 0.104 -1.002 1.764
C 0.462 -1.303 0.647
C -0.412 -1.192 -0.567
C -1.813 -0.709 -0.238
O -1.806 0.593 0.313
H 1.486 -1.677 0.479
H -0.435 -2.171 -1.056
H 0.079 -0.509 -1.265
H -2.296 -1.415 0.441
H -2.407 -0.657 -1.148
H -1.387 0.516 1.175
C 1.683 1.904 -0.109
H 0.598 1.880 -0.169
H 2.025 2.935 -0.085
H 2.009 1.398 0.796
H 2.110 1.408 -0.977